Calculated conformers (isolated molecules, atoms numbered as in the SMILES, hydrogens last, machine-learned potential, ±0.004 eV)

C=CC/C=C/C=N/CC#N:

conformer: shape, energy above the lowest (eV)
1: C1-C2-C3-C4 -116°; C2-C3-C4-C5 -117°; C4-C5-C6-N7 180°; C6-N7-C8-C9 -121°, 0.000
2: C1-C2-C3-C4 -117°; C2-C3-C4-C5 -118°; C4-C5-C6-N7 -180°; C6-N7-C8-C9 121°, 0.000
3: C1-C2-C3-C4 118°; C2-C3-C4-C5 -9°; C4-C5-C6-N7 180°; C6-N7-C8-C9 -121°, 0.004
4: C1-C2-C3-C4 -116°; C2-C3-C4-C5 11°; C4-C5-C6-N7 180°; C6-N7-C8-C9 -120°, 0.006
5: C1-C2-C3-C4 10°; C2-C3-C4-C5 -118°; C4-C5-C6-N7 -180°; C6-N7-C8-C9 121°, 0.009

C=CC/C=C/C=N\CC#N:

1: C1-C2-C3-C4 -116°; C2-C3-C4-C5 10°; C4-C5-C6-N7 180°; C6-N7-C8-C9 -67°, 0.000
2: C1-C2-C3-C4 -116°; C2-C3-C4-C5 -119°; C4-C5-C6-N7 179°; C6-N7-C8-C9 69°, 0.016
3: C1-C2-C3-C4 -117°; C2-C3-C4-C5 -116°; C4-C5-C6-N7 -178°; C6-N7-C8-C9 -69°, 0.020
4: C1-C2-C3-C4 120°; C2-C3-C4-C5 -119°; C4-C5-C6-N7 -178°; C6-N7-C8-C9 -69°, 0.033
5: C1-C2-C3-C4 -120°; C2-C3-C4-C5 123°; C4-C5-C6-N7 -178°; C6-N7-C8-C9 -69°, 0.037

C=CC/C=C\C=N/CC#N:

1: C1-C2-C3-C4 -14°; C2-C3-C4-C5 106°; C4-C5-C6-N7 179°; C6-N7-C8-C9 70°, 0.000
2: C1-C2-C3-C4 115°; C2-C3-C4-C5 114°; C4-C5-C6-N7 176°; C6-N7-C8-C9 73°, 0.005
3: C1-C2-C3-C4 -121°; C2-C3-C4-C5 120°; C4-C5-C6-N7 -176°; C6-N7-C8-C9 -71°, 0.018
4: C1-C2-C3-C4 -114°; C2-C3-C4-C5 -112°; C4-C5-C6-N7 180°; C6-N7-C8-C9 180°, 0.032
5: C1-C2-C3-C4 -13°; C2-C3-C4-C5 104°; C4-C5-C6-N7 176°; C6-N7-C8-C9 -176°, 0.033

C=CC/C=C/C=N/CCl:

1: C1-C2-C3-C4 -116°; C2-C3-C4-C5 -116°; C4-C5-C6-N7 179°; C6-N7-C8-Cl9 -114°, 0.000
2: C1-C2-C3-C4 119°; C2-C3-C4-C5 -9°; C4-C5-C6-N7 179°; C6-N7-C8-Cl9 -113°, 0.005
3: C1-C2-C3-C4 -116°; C2-C3-C4-C5 10°; C4-C5-C6-N7 -180°; C6-N7-C8-Cl9 -114°, 0.007
4: C1-C2-C3-C4 10°; C2-C3-C4-C5 -118°; C4-C5-C6-N7 -180°; C6-N7-C8-Cl9 113°, 0.008
5: C1-C2-C3-C4 119°; C2-C3-C4-C5 -122°; C4-C5-C6-N7 179°; C6-N7-C8-Cl9 111°, 0.019

C=CC/C=C/C=N\CCl:

1: C1-C2-C3-C4 -115°; C2-C3-C4-C5 9°; C4-C5-C6-N7 -179°; C6-N7-C8-Cl9 -74°, 0.000
2: C1-C2-C3-C4 -116°; C2-C3-C4-C5 -115°; C4-C5-C6-N7 -177°; C6-N7-C8-Cl9 -74°, 0.010
3: C1-C2-C3-C4 11°; C2-C3-C4-C5 -116°; C4-C5-C6-N7 -178°; C6-N7-C8-Cl9 -74°, 0.015
4: C1-C2-C3-C4 120°; C2-C3-C4-C5 -119°; C4-C5-C6-N7 -177°; C6-N7-C8-Cl9 -74°, 0.026
5: C1-C2-C3-C4 -115°; C2-C3-C4-C5 10°; C4-C5-C6-N7 -180°; C6-N7-C8-Cl9 -178°, 0.057

C=CC/C=C\C=N\CCl:

1: C1-C2-C3-C4 13°; C2-C3-C4-C5 -107°; C4-C5-C6-N7 180°; C6-N7-C8-Cl9 -114°, 0.000
2: C1-C2-C3-C4 13°; C2-C3-C4-C5 -98°; C4-C5-C6-N7 -180°; C6-N7-C8-Cl9 114°, 0.002
3: C1-C2-C3-C4 116°; C2-C3-C4-C5 110°; C4-C5-C6-N7 -180°; C6-N7-C8-Cl9 -112°, 0.004
4: C1-C2-C3-C4 -115°; C2-C3-C4-C5 -120°; C4-C5-C6-N7 -179°; C6-N7-C8-Cl9 -112°, 0.005
5: C1-C2-C3-C4 -120°; C2-C3-C4-C5 120°; C4-C5-C6-N7 180°; C6-N7-C8-Cl9 -113°, 0.020